## Geometry (calculated, isolated molecules, Å, at the energy minimum)

35
C13H16ClNO4
H -2.16 -0.61 2.14
H -0.57 -1.58 -1.40
H -0.48 -5.04 -1.70
O 0.92 1.30 1.05
H -3.13 -1.95 0.20
C 3.41 3.93 -0.78
C -0.21 -0.78 1.29
H 4.07 4.60 -1.30
C 0.82 -0.00 0.49
C 1.76 2.15 0.43
C -0.41 -2.17 0.69
O -2.46 -3.96 -1.50
H 1.78 -0.51 0.53
C 3.20 2.65 -1.25
Cl 0.47 -1.02 2.95
H -3.24 0.50 0.21
H 1.33 3.67 1.89
O -3.15 -1.22 -1.73
C 2.72 4.32 0.38
H 0.56 -2.66 0.55
C -1.17 -2.10 -0.65
H -1.71 0.61 -0.63
C 1.88 3.43 1.00
H 2.85 5.32 0.78
H -0.98 -2.77 1.40
H 3.71 2.30 -2.14
C -1.55 -0.06 1.43
N 2.39 1.76 -0.66
H 0.51 0.07 -0.55
H -3.40 -2.10 -2.02
C -1.39 -3.49 -1.20
O -0.24 -4.18 -1.33
C -2.50 -1.37 -0.49
C -2.27 0.01 0.09
H -1.38 0.93 1.84

Structure: O=C(O)[C@@H]1C[C@@](Cl)(COc2ccccn2)CC[C@H]1O

30
C10H17NO2
C 1.33 2.24 -0.33
C 2.23 1.72 0.51
C -1.11 -1.76 4.37
H -0.64 0.89 1.01
H -1.84 -0.41 -1.98
C 0.92 0.40 -3.68
H 1.98 0.19 -3.53
C 0.63 0.17 -1.31
C -1.20 -1.05 1.90
H 2.31 0.66 0.72
H -1.10 -2.11 1.65
H 1.72 -0.01 -1.31
O 0.43 1.58 -1.10
H 0.79 1.49 -3.73
C -1.27 0.04 -2.79
H 0.07 -1.73 -0.41
H 1.23 3.31 -0.47
C -0.60 -0.18 0.85
H 2.88 2.39 1.05
C -0.00 -0.66 -0.24
H -2.28 -0.87 1.98
H -0.80 -2.77 4.14
H -2.20 -1.76 4.40
C -0.62 -0.83 3.29
H -1.51 1.11 -2.83
H -1.59 -0.41 -3.73
N 0.15 -0.20 -2.61
H 0.62 -0.03 -4.63
H -0.71 -1.45 5.33
O 0.18 0.05 3.51

Structure: C=CO[C@@H](/C=C/CC(C)=O)N(C)C

30
C10H17NO2
O 1.95 -1.23 0.62
C 0.40 0.40 -1.58
H -1.15 -3.07 -3.38
H 2.76 0.81 2.83
O -1.82 -0.49 -1.35
C -0.90 -2.31 -2.66
H 1.01 0.69 2.80
C 1.93 0.16 2.55
C -1.88 -1.49 -2.26
H 2.13 1.46 -1.99
C -1.41 1.67 0.43
H -1.53 0.04 2.49
H 1.99 -0.77 3.10
H 1.60 1.97 0.70
H -2.51 -0.69 1.21
N -0.78 0.36 0.57
C 1.96 -0.10 1.07
H -2.45 1.60 0.10
H -0.85 2.27 -0.28
H -1.38 2.17 1.40
C 2.07 1.12 0.19
C 1.54 1.00 -1.21
H 0.11 -2.25 -2.30
H 0.13 0.40 -2.62
C -1.49 -0.47 1.53
H 3.14 1.36 0.15
H -2.89 -1.58 -2.66
C -0.56 -0.32 -0.67
H -0.17 -1.31 -0.43
H -0.95 -1.41 1.66

Structure: C=CO[C@@H](/C=C\CC(C)=O)N(C)C